## Computed enthalpies of homolysis (gas phase, 298.15 K, some bonds left out, from a machine-learned potential, ±0.02 eV)

### C=CC(OC)OC#N

bond,radicals formed,enthalpy of homolysis (eV)
C-H,[CH]=CC(OC)OC#N + [H],4.845
C-H,C=[C]C(OC)OC#N + [H],4.840
C-O,C=CC([O])OC + [C]#N,4.726
C-C,[CH]=C + CO[CH]OC#N,4.449
C-H,[CH2]OC(C=C)OC#N + [H],4.294
C-H,C=C[C](OC)OC#N + [H],3.858
C-O,C=CC([O])OC#N + [CH3],3.743
C-O,C=C[CH]OC#N + C[O],3.417
C-O,C=C[CH]OC + N#C[O],2.371

### FC(F)C=Cc1cccc(CCl)c1

bond,radicals formed,enthalpy of homolysis (eV)
C-C,[CH]=CC(F)F + ClCc1c[c]ccc1,5.093
C-H,FC(F)C=Cc1cc[c]c(CCl)c1 + [H],4.924
C-H,FC(F)C=Cc1c[c]cc(CCl)c1 + [H],4.903
C-H,FC(F)C=Cc1[c]c(CCl)ccc1 + [H],4.889
C-H,FC(F)C=Cc1[c]ccc(CCl)c1 + [H],4.884
C-H,FC(F)[C]=Cc1cccc(CCl)c1 + [H],4.870
C-C,F[CH]F + [CH]=Cc1cccc(CCl)c1,4.603
C-H,FC(F)C=[C]c1cccc(CCl)c1 + [H],4.526
C-F,[F] + F[CH]C=Cc1cccc(CCl)c1,4.370
C-C,FC(F)C=Cc1c[c]ccc1 + [CH2]Cl,4.364
C-H,FC(F)C=Cc1cccc([CH]Cl)c1 + [H],3.740
C-H,F[C](F)C=Cc1cccc(CCl)c1 + [H],3.720
C-Cl,[CH2]c1cccc(C=CC(F)F)c1 + [Cl],3.124

### C=Cc1cccc(NC(=O)CC=O)c1

bond,radicals formed,enthalpy of homolysis (eV)
C-C,[CH]=C + O=CCC(=O)Nc1c[c]ccc1,5.033
C-H,C=Cc1cc[c]c(NC(=O)CC=O)c1 + [H],4.933
C-H,C=Cc1[c]ccc(NC(=O)CC=O)c1 + [H],4.903
C-H,C=Cc1c[c]cc(NC(=O)CC=O)c1 + [H],4.896
C-N,C=Cc1c[c]ccc1 + [NH]C(=O)CC=O,4.892
C-H,C=Cc1[c]c(NC(=O)CC=O)ccc1 + [H],4.878
C-H,[CH]=Cc1cccc(NC(=O)CC=O)c1 + [H],4.820
C-H,C=[C]c1cccc(NC(=O)CC=O)c1 + [H],4.509
N-H,C=Cc1cccc([N]C(=O)CC=O)c1 + [H],4.294
C-H,C=Cc1cccc(NC(=O)C[C]=O)c1 + [H],3.925
C-H,C=Cc1cccc(NC(=O)[CH]C=O)c1 + [H],3.877
C-N,C=Cc1cccc([NH])c1 + O=[C]CC=O,3.753
C-C,C=Cc1cccc(N[C]=O)c1 + [CH2]C=O,3.512
C-C,[CH2]C(=O)Nc1cccc(C=C)c1 + [CH]=O,3.487

### OCc1cccnc1S

bond,radicals formed,enthalpy of homolysis (eV)
C-H,OCc1c[c]cnc1S + [H],4.938
C-H,OCc1[c]ccnc1S + [H],4.883
C-H,OCc1cc[c]nc1S + [H],4.698
O-H,[O]Cc1cccnc1S + [H],4.550
C-C,[CH2]O + Sc1[c]cccn1,4.357
S-H,OCc1cccnc1[S] + [H],3.713
C-S,OCc1[c]nccc1 + [SH],3.693
C-H,O[CH]c1cccnc1S + [H],3.591
C-O,[OH] + [CH2]c1cccnc1S,3.521

### Fc1ncccn1

bond,radicals formed,enthalpy of homolysis (eV)
C-F,[F] + [c]1ncccn1,5.613
C-H,Fc1nc[c]cn1 + [H],5.036
C-H,Fc1n[c]ccn1 + [H],4.685

### C=C(COC=CC(C)C)c1ccccc1

bond,radicals formed,enthalpy of homolysis (eV)
C-C,C=[C]COC=CC(C)C + [c]1ccccc1,4.990
C-H,C=C(COC=CC(C)C)c1cc[c]cc1 + [H],4.896
C-H,C=C(COC=CC(C)C)c1c[c]ccc1 + [H],4.883
C-H,C=C(COC=CC(C)C)c1[c]cccc1 + [H],4.867
C-H,[CH]=C(COC=CC(C)C)c1ccccc1 + [H],4.848
C-H,C=C(COC=[C]C(C)C)c1ccccc1 + [H],4.795
C-H,C=C(CO[C]=CC(C)C)c1ccccc1 + [H],4.690
C-H,[CH2]C(C)C=COCC(=C)c1ccccc1 + [H],4.453
C-O,C=C(C[O])c1ccccc1 + [CH]=CC(C)C,4.394
C-C,[CH]=COCC(=C)c1ccccc1 + C[CH]C,4.369
C-C,C=[C]c1ccccc1 + [CH2]OC=CC(C)C,3.967
C-H,C=C(COC=C[C](C)C)c1ccccc1 + [H],3.679
C-H,C=C([CH]OC=CC(C)C)c1ccccc1 + [H],3.635
C-C,C=C(COC=C[CH]C)c1ccccc1 + [CH3],3.291
C-O,[CH2]C(=C)c1ccccc1 + CC(C)C=C[O],2.112

### CS(=O)C=NO

bond,radicals formed,enthalpy of homolysis (eV)
C-H,CS(=O)[C]=NO + [H],4.465
C-H,[CH2]S(=O)C=NO + [H],4.404
O-H,CS(=O)C=N[O] + [H],3.600
C-S,C[S]=O + [CH]=NO,2.398
C-S,[CH3] + O=[S]C=NO,2.212

### COc1nccc(C(N)=O)n1

bond,radicals formed,enthalpy of homolysis (eV)
C-H,COc1nc[c]c(C(N)=O)n1 + [H],5.123
N-H,COc1nccc(C([NH])=O)n1 + [H],5.072
C-O,C[O] + NC(=O)c1ccn[c]n1,4.693
C-H,COc1n[c]cc(C(N)=O)n1 + [H],4.669
C-N,COc1nccc([C]=O)n1 + [NH2],4.603
C-H,[CH2]Oc1nccc(C(N)=O)n1 + [H],4.295
C-C,COc1n[c]ccn1 + N[C]=O,4.272
C-O,[CH3] + NC(=O)c1ccnc([O])n1,3.488